**Computed tautomeric equilibria (gas phase, 298.15 K, ±1.9 kJ/mol)**

tautomer A: tautomer B; ΔH (A to B) (kJ/mol); ΔG (A to B) (kJ/mol); B at equilibrium (%)
COCC=C=CO: COCC=CC=O; -108.8; -107.1; >99
C=CCc1cc(C2CC2)n[nH]1: C=CCc1cc(C2CC2)[nH]n1; 3.5; 2.3; 28
CC(N)C(=O)OCC(=O)O: C=C(N)C(O)OCC(=O)O; 97.8; 98.7; <1
CC(N)C(=O)OCC(=O)O: C=C(N)C(O)OC=C(O)O; 196.0; 195.1; <1
CC(N)C(=O)OCC(=O)O: CC(N)C(=O)OC=C(O)O; 111.3; 107.0; <1
CC(N)C(=O)OCC(=O)O: CC(N)=C(O)OC=C(O)O; 194.8; 196.1; <1